# Calculated conformers (gas phase, atoms numbered as in the SMILES, hydrogens last, from a machine-learned potential, ±0.4 kJ/mol)

## N=C(COc1ccccc1)OCCCl

conformer: shape | energy above the lowest (kJ/mol)
- 1: N1-C2-C3-O4 16°; C2-C3-O4-C5 77°; C3-O4-C5-C6 174°; N1-C2-O11-C12 -3°; C2-O11-C12-C13 -73° | 0.0
- 2: N1-C2-C3-O4 2°; C2-C3-O4-C5 179°; C3-O4-C5-C6 -179°; N1-C2-O11-C12 0°; C2-O11-C12-C13 78° | 2.4
- 3: N1-C2-C3-O4 10°; C2-C3-O4-C5 82°; C3-O4-C5-C6 171°; N1-C2-O11-C12 3°; C2-O11-C12-C13 77° | 2.9
- 4: N1-C2-C3-O4 -2°; C2-C3-O4-C5 -180°; C3-O4-C5-C6 180°; N1-C2-O11-C12 -3°; C2-O11-C12-C13 80° | 3.0
- 5: N1-C2-C3-O4 11°; C2-C3-O4-C5 81°; C3-O4-C5-C6 172°; N1-C2-O11-C12 5°; C2-O11-C12-C13 -81° | 3.1

## CS(=O)(=O)/C=N/Cc1ccc(Cl)cc1

- 1: C1-S2-C5-N6 0°; C5-N6-C7-C8 -116°; N6-C7-C8-C9 -119° | 0.0
- 2: C1-S2-C5-N6 3°; C5-N6-C7-C8 121°; N6-C7-C8-C9 64° | 0.0
- 3: C1-S2-C5-N6 -4°; C5-N6-C7-C8 -118°; N6-C7-C8-C9 -77° | 0.0
- 4: C1-S2-C5-N6 5°; C5-N6-C7-C8 118°; N6-C7-C8-C9 -95° | 0.1

## CS(=O)(=O)/C=N\Cc1ccc(Cl)cc1

- 1: C1-S2-C5-N6 93°; C5-N6-C7-C8 -76°; N6-C7-C8-C9 131° | 0.0
- 2: C1-S2-C5-N6 -174°; C5-N6-C7-C8 114°; N6-C7-C8-C9 75° | 0.9
- 3: C1-S2-C5-N6 74°; C5-N6-C7-C8 116°; N6-C7-C8-C9 83° | 1.4
- 4: C1-S2-C5-N6 77°; C5-N6-C7-C8 114°; N6-C7-C8-C9 77° | 1.5
- 5: C1-S2-C5-N6 71°; C5-N6-C7-C8 -109°; N6-C7-C8-C9 -36° | 2.3